Distorted molecules, computed positions (Å), relaxed positions (Å), forces (meV/Å, ±9) and work on the way back, half of force times distance (meV). Atoms in the order of the SMILES, hydrogens last

## NC(=O)[C@@H](Cc1ccc(Cl)cc1)N=O

| atom | x (Å) | y (Å) | z (Å) | x0 (Å) | y0 (Å) | z0 (Å) | Fx (meV/Å) | Fy (meV/Å) | Fz (meV/Å) | work (meV) |
| --- | --- | --- | --- | --- | --- | --- | --- | --- | --- | --- |
| N1 | -0.248 | 3.842 | 0.261 | -0.339 | 3.886 | 0.318 | -5247 | 503 | -2732 | 172 |
| C2 | 0.591 | 2.881 | 0.616 | 0.621 | 2.959 | 0.529 | -13464 | -3838 | -12313 | 184 |
| O3 | 1.452 | 3.135 | 1.168 | 1.596 | 3.136 | 1.232 | 18031 | 3746 | 12717 | 1707 |
| C4 | 0.467 | 1.548 | -0.145 | 0.408 | 1.612 | -0.147 | 1317 | 684 | 1352 | -18 |
| C5 | 0.058 | 0.651 | 1.088 | -0.066 | 0.595 | 0.908 | -18442 | -1527 | -23430 | 3295 |
| C6 | -0.218 | -0.877 | 0.278 | -0.075 | -0.815 | 0.390 | 8460 | 4770 | 5649 | 1069 |
| C7 | 0.972 | -1.529 | 0.451 | 1.105 | -1.558 | 0.363 | 6147 | -1341 | -1139 | 478 |
| C8 | 1.250 | -2.774 | -0.170 | 1.122 | -2.855 | -0.132 | -6527 | -2309 | -403 | 504 |
| C9 | -0.073 | -3.373 | -0.610 | -0.057 | -3.412 | -0.609 | 4024 | -919 | -450 | 50 |
| Cl10 | 0.025 | -5.111 | -1.329 | -0.045 | -5.027 | -1.229 | -410 | 2330 | 952 | 160 |
| C11 | -1.262 | -2.625 | -0.574 | -1.244 | -2.693 | -0.597 | -1046 | -24299 | -9259 | 923 |
| C12 | -1.182 | -1.571 | -0.194 | -1.244 | -1.396 | -0.097 | -8372 | 23489 | 7356 | 2672 |
| N13 | -0.610 | 1.743 | -1.112 | -0.648 | 1.701 | -1.180 | 1312 | -3963 | -3104 | 164 |
| O14 | -0.371 | 0.988 | -2.135 | -0.397 | 1.077 | -2.183 | -1132 | 2557 | 2737 | 63 |
| H15 | -0.141 | 4.762 | 0.529 | -0.248 | 4.777 | 0.770 | 916 | 1737 | 1192 | 108 |
| H16 | -1.082 | 3.770 | -0.348 | -1.128 | 3.687 | -0.268 | 1133 | -702 | 748 | 33 |
| H17 | 1.503 | 1.333 | -0.682 | 1.342 | 1.284 | -0.602 | -2273 | 130 | 1268 | 231 |
| H18 | 0.574 | 0.604 | 1.703 | 0.618 | 0.690 | 1.751 | 14712 | -1385 | 17872 | 693 |
| H19 | -1.018 | 0.879 | 1.153 | -1.061 | 0.885 | 1.251 | 596 | 579 | 1403 | 58 |
| H20 | 2.055 | -1.151 | 0.790 | 2.021 | -1.121 | 0.738 | -2910 | 267 | -79 | 56 |
| H21 | 1.977 | -3.568 | -0.117 | 2.035 | -3.432 | -0.150 | 907 | 840 | 191 | 80 |
| H22 | -2.122 | -3.170 | -0.999 | -2.150 | -3.144 | -0.973 | 219 | 641 | 538 | 12 |
| H23 | -2.218 | -0.864 | 0.003 | -2.167 | -0.833 | -0.087 | 2047 | -1990 | -1064 | 69 |

Sum of the work: 12761 meV. Energy above the relaxed shape: 11464 meV

## N#Cc1ccc([C@@H](CN)CC2CC2)cc1

| atom | x (Å) | y (Å) | z (Å) | x0 (Å) | y0 (Å) | z0 (Å) | Fx (meV/Å) | Fy (meV/Å) | Fz (meV/Å) | work (meV) |
| --- | --- | --- | --- | --- | --- | --- | --- | --- | --- | --- |
| N1 | 5.327 | -2.144 | 1.482 | 5.327 | -2.144 | 1.482 | 11 | -13 | 6 | 0 |
| C2 | 4.328 | -1.628 | 1.202 | 4.328 | -1.628 | 1.202 | -18 | 21 | -12 | 0 |
| C3 | 3.095 | -0.984 | 0.852 | 3.095 | -0.984 | 0.852 | 6 | -19 | 0 | 0 |
| C4 | 2.240 | -0.521 | 1.851 | 2.240 | -0.521 | 1.851 | -9 | 13 | 18 | 0 |
| C5 | 1.050 | 0.104 | 1.501 | 1.050 | 0.104 | 1.501 | -12 | 1 | 15 | 0 |
| C6 | 0.689 | 0.273 | 0.165 | 0.689 | 0.273 | 0.165 | 43 | 61 | 39 | 0 |
| C7 | -0.604 | 0.960 | -0.205 | -0.604 | 0.960 | -0.205 | 177 | -361 | -790 | 0 |
| C8 | -0.332 | 2.257 | -0.961 | -0.332 | 2.257 | -0.961 | 72 | 51 | 49 | 0 |
| N9 | 0.425 | 3.184 | -0.126 | 0.425 | 3.184 | -0.126 | -10 | 50 | -34 | 0 |
| C10 | -1.484 | 0.015 | -1.086 | -1.523 | 0.037 | -1.011 | -2793 | 1472 | 4812 | 251 |
| C11 | -1.907 | -1.207 | -0.257 | -1.907 | -1.207 | -0.257 | 395 | 122 | -737 | 0 |
| C12 | -3.225 | -1.867 | -0.539 | -3.225 | -1.867 | -0.539 | 24 | -77 | 55 | 0 |
| C13 | -3.013 | -1.124 | 0.755 | -3.013 | -1.124 | 0.755 | 45 | 226 | -158 | 0 |
| C14 | 1.558 | -0.199 | -0.824 | 1.558 | -0.199 | -0.824 | -3 | 16 | 32 | 0 |
| C15 | 2.750 | -0.822 | -0.492 | 2.750 | -0.822 | -0.492 | 14 | -11 | -11 | 0 |
| H16 | 2.511 | -0.648 | 2.889 | 2.511 | -0.648 | 2.889 | 1 | -1 | -7 | 0 |
| H17 | 0.389 | 0.468 | 2.276 | 0.389 | 0.468 | 2.276 | 17 | -7 | -15 | 0 |
| H18 | -1.114 | 1.225 | 0.723 | -1.114 | 1.225 | 0.723 | -183 | -161 | -131 | 0 |
| H19 | -1.288 | 2.724 | -1.201 | -1.288 | 2.724 | -1.201 | -14 | 3 | 2 | 0 |
| H20 | 0.158 | 2.021 | -1.915 | 0.158 | 2.021 | -1.915 | -1 | -1 | 11 | 0 |
| H21 | 0.553 | 4.066 | -0.603 | 0.553 | 4.066 | -0.603 | -2 | -19 | 25 | 0 |
| H22 | 1.350 | 2.814 | 0.056 | 1.350 | 2.814 | 0.056 | 11 | -8 | 0 | 0 |
| H23 | -2.431 | 0.590 | -1.268 | -2.431 | 0.590 | -1.268 | 732 | -429 | -262 | 0 |
| H24 | -1.044 | -0.231 | -1.958 | -1.044 | -0.231 | -1.958 | 1519 | -855 | -2922 | 0 |
| H25 | -1.088 | -1.869 | -0.009 | -1.088 | -1.869 | -0.009 | -23 | -67 | 43 | 0 |
| H26 | -3.277 | -2.943 | -0.500 | -3.277 | -2.943 | -0.500 | -26 | -29 | 0 | 0 |
| H27 | -3.862 | -1.406 | -1.280 | -3.862 | -1.406 | -1.280 | 1 | 13 | -4 | 0 |
| H28 | -3.509 | -0.170 | 0.867 | -3.509 | -0.170 | 0.867 | -26 | -3 | 4 | 0 |
| H29 | -2.928 | -1.700 | 1.663 | -2.928 | -1.700 | 1.663 | 51 | 14 | -20 | 0 |
| H30 | 1.301 | -0.077 | -1.868 | 1.301 | -0.077 | -1.868 | 3 | -6 | -19 | 0 |
| H31 | 3.416 | -1.184 | -1.262 | 3.416 | -1.184 | -1.262 | -3 | 2 | 6 | 0 |

Sum of the work: 251 meV. Energy above the relaxed shape: 236 meV

## CP(C)[C@@H]1N[C@@H]1c1ccncc1

| atom | x (Å) | y (Å) | z (Å) | x0 (Å) | y0 (Å) | z0 (Å) | Fx (meV/Å) | Fy (meV/Å) | Fz (meV/Å) | work (meV) |
| --- | --- | --- | --- | --- | --- | --- | --- | --- | --- | --- |
| C1 | 1.790 | -0.089 | 1.734 | 1.793 | -0.127 | 1.735 | -1613 | -3656 | -1961 | 66 |
| P2 | -0.036 | 0.104 | 1.700 | -0.031 | 0.099 | 1.719 | 289 | 642 | 334 | 2 |
| C3 | -0.206 | 1.174 | 3.234 | -0.216 | 1.162 | 3.206 | 1179 | 1064 | -2252 | 19 |
| C4 | -0.056 | 1.460 | 0.422 | -0.086 | 1.427 | 0.466 | 322 | 51 | 2369 | 46 |
| N5 | -1.400 | 1.626 | -0.187 | -1.388 | 1.660 | -0.187 | 511 | 2111 | -793 | 39 |
| C6 | -0.226 | 1.103 | -0.963 | -0.282 | 1.140 | -0.989 | -22 | 807 | -1912 | 40 |
| C7 | -0.315 | -0.282 | -1.521 | -0.398 | -0.241 | -1.521 | -2523 | 1540 | 1773 | 136 |
| C8 | -1.490 | -1.043 | -1.200 | -1.486 | -1.060 | -1.241 | 2883 | -3304 | -3536 | 106 |
| C9 | -1.549 | -2.360 | -1.811 | -1.507 | -2.346 | -1.764 | 2860 | 3173 | 895 | 103 |
| N10 | -0.518 | -2.885 | -2.543 | -0.540 | -2.861 | -2.529 | -2783 | -43 | 1295 | 39 |
| C11 | 0.452 | -2.069 | -2.748 | 0.498 | -2.065 | -2.795 | 3637 | 473 | -2753 | 149 |
| C12 | 0.648 | -0.730 | -2.362 | 0.613 | -0.764 | -2.323 | -1548 | -2417 | 609 | 80 |
| H13 | 2.102 | -0.775 | 2.482 | 2.068 | -0.777 | 2.564 | 82 | -442 | 1021 | 41 |
| H14 | 2.243 | 0.798 | 1.852 | 2.326 | 0.819 | 1.836 | 1836 | 3109 | 215 | 107 |
| H15 | 2.087 | -0.634 | 0.795 | 2.099 | -0.615 | 0.809 | -145 | 901 | 571 | 12 |
| H16 | -0.045 | 0.582 | 4.085 | -0.050 | 0.562 | 4.100 | 122 | -706 | 1189 | 16 |
| H17 | -1.214 | 1.535 | 3.179 | -1.232 | 1.551 | 3.246 | -455 | 455 | 367 | 20 |
| H18 | 0.557 | 2.020 | 3.186 | 0.488 | 1.997 | 3.205 | -1081 | -942 | 196 | 50 |
| H19 | 0.571 | 2.356 | 0.671 | 0.518 | 2.307 | 0.678 | -682 | -733 | -334 | 35 |
| H20 | -1.554 | 2.664 | -0.426 | -1.516 | 2.648 | -0.371 | 379 | -2082 | 369 | 34 |
| H21 | 0.277 | 1.813 | -1.661 | 0.215 | 1.832 | -1.658 | -564 | -527 | 475 | 13 |
| H22 | -2.296 | -0.741 | -0.643 | -2.295 | -0.693 | -0.625 | -1355 | 1085 | 1329 | 37 |
| H23 | -2.289 | -3.008 | -1.541 | -2.345 | -3.000 | -1.560 | -2088 | -1541 | 337 | 49 |
| H24 | 1.220 | -2.495 | -3.432 | 1.275 | -2.488 | -3.418 | -272 | 321 | 611 | -2 |
| H25 | 1.512 | -0.193 | -2.604 | 1.479 | -0.168 | -2.582 | 1031 | 662 | -413 | -13 |

Sum of the work: 1226 meV. Energy above the relaxed shape: 1219 meV

## COP(=O)(CCCCCN)OC

| atom | x (Å) | y (Å) | z (Å) | x0 (Å) | y0 (Å) | z0 (Å) | Fx (meV/Å) | Fy (meV/Å) | Fz (meV/Å) | work (meV) |
| --- | --- | --- | --- | --- | --- | --- | --- | --- | --- | --- |
| C1 | -0.392 | 3.108 | -2.906 | -0.475 | 3.070 | -2.827 | -2048 | 3302 | 6642 | 285 |
| O2 | -0.127 | 2.242 | -1.691 | -0.079 | 2.359 | -1.647 | -2986 | 4739 | -1264 | 178 |
| P3 | 0.854 | 1.172 | -1.929 | 0.941 | 1.164 | -1.805 | 7070 | 2172 | 10703 | 962 |
| O4 | 0.604 | 0.182 | -2.828 | 0.662 | 0.208 | -2.877 | -1096 | -5656 | -6652 | 58 |
| C5 | 0.919 | 0.519 | -0.123 | 0.958 | 0.491 | -0.151 | 2714 | -2457 | 948 | 74 |
| C6 | -0.338 | -0.295 | 0.329 | -0.326 | -0.264 | 0.189 | -336 | 4978 | -7622 | 609 |
| C7 | -0.386 | -0.897 | 1.525 | -0.273 | -0.899 | 1.572 | -201 | -1487 | 9480 | 213 |
| C8 | -1.807 | -1.521 | 1.944 | -1.546 | -1.658 | 1.915 | 11864 | -10576 | -1942 | 2301 |
| C9 | -1.705 | -2.441 | 3.195 | -1.491 | -2.311 | 3.291 | 7161 | 8806 | 3220 | 1493 |
| N10 | -2.711 | -3.131 | 3.688 | -2.684 | -3.053 | 3.687 | 4962 | -7644 | -727 | -231 |
| O11 | 2.392 | 1.933 | -1.829 | 2.322 | 1.933 | -1.989 | -1315 | -1895 | -2863 | 275 |
| C12 | 3.411 | 1.252 | -2.770 | 3.396 | 1.259 | -2.655 | 1571 | 82 | 6424 | 358 |
| H13 | 0.507 | 3.542 | -3.185 | 0.363 | 3.645 | -3.215 | 1410 | 1002 | -606 | -41 |
| H14 | -0.820 | 2.512 | -3.544 | -0.828 | 2.373 | -3.583 | -2131 | -3019 | -3911 | 295 |
| H15 | -1.240 | 3.880 | -2.482 | -1.275 | 3.739 | -2.531 | 2499 | -1712 | -1293 | 109 |
| H16 | 1.316 | 1.175 | 0.698 | 1.137 | 1.309 | 0.548 | -1077 | 468 | -1047 | 206 |
| H17 | 1.872 | -0.233 | 0.023 | 1.818 | -0.181 | -0.097 | -1982 | 1192 | -1186 | 156 |
| H18 | -1.141 | 0.508 | 0.186 | -1.173 | 0.422 | 0.134 | 424 | -1109 | 568 | 26 |
| H19 | -0.546 | -0.965 | -0.487 | -0.495 | -1.035 | -0.564 | -106 | -567 | -533 | 38 |
| H20 | 0.489 | -1.457 | 1.930 | 0.583 | -1.578 | 1.625 | -591 | -1241 | -1496 | 275 |
| H21 | -0.129 | -0.178 | 2.310 | -0.099 | -0.122 | 2.323 | -736 | 1180 | 218 | 23 |
| H22 | -2.497 | -0.932 | 1.989 | -2.401 | -0.976 | 1.875 | -7921 | 6318 | -277 | -503 |
| H23 | -1.624 | -2.374 | 1.161 | -1.726 | -2.429 | 1.159 | -2363 | 1542 | 210 | 78 |
| H24 | -0.714 | -2.806 | 3.531 | -0.643 | -2.996 | 3.333 | -190 | -1029 | -1850 | 274 |
| H25 | -1.290 | -1.504 | 4.068 | -1.307 | -1.547 | 4.048 | -1780 | -1544 | -1371 | 62 |
| H26 | -2.757 | -3.756 | 2.908 | -2.876 | -3.786 | 3.015 | -1719 | -1501 | 145 | 133 |
| H27 | -3.440 | -2.672 | 3.802 | -3.491 | -2.442 | 3.679 | -8450 | 4900 | 1121 | 710 |
| H28 | 3.909 | 0.362 | -2.059 | 3.813 | 0.483 | -2.013 | -1019 | 2364 | -1938 | 147 |
| H29 | 4.156 | 2.048 | -2.942 | 4.155 | 2.008 | -2.854 | -546 | -770 | -496 | -6 |
| H30 | 2.904 | 0.763 | -3.500 | 3.046 | 0.814 | -3.581 | -1079 | -836 | -2605 | 8 |

Sum of the work: 8563 meV. Energy above the relaxed shape: 8571 meV